Computed geometry (isolated molecules, Å, at the energy minimum)

25
C8H16S
H -1.2230 0.3845 -1.5702
H -1.9265 -0.5115 1.3518
H -2.4386 2.3358 0.3391
H 2.8889 -0.7005 0.9810
C 0.8388 -0.1757 -1.7513
H -3.6150 1.3509 1.2040
H 0.6364 -2.7131 -0.2373
C -0.4745 -0.1416 -0.9767
C -1.6131 0.5248 1.1918
S 1.8061 -2.6564 -0.8807
H -0.8522 -1.1600 -0.8366
H 2.4517 0.8413 0.2502
H -3.0673 0.8616 -0.3917
C -0.3151 0.5229 0.3901
C 1.9659 -0.8412 -0.9643
H -0.0169 1.5663 0.2212
H 0.4919 -1.1830 1.4195
C 2.1159 -0.1888 0.4084
H 0.9445 0.3496 2.1320
C -2.7472 1.3106 0.5473
H -1.4069 0.9385 2.1822
C 0.8011 -0.1610 1.1775
H 1.1467 0.8540 -1.9606
H 0.7079 -0.6783 -2.7091
H 2.9002 -0.7300 -1.5173
SMILES: CC[C@@H]1CC[C@H](S)CC1